# Geometry and vibrations (computed, isolated molecules, Å, at the energy minimum)

## Br[C@@H]1CC[C@H]([C@H]2CO2)CC1, C8H13BrO

Harmonic vibrations (cm^-1): 58, 70, 151, 170, 186, 301, 322, 325, 400, 453, 475, 499, 527, 692, 794, 828, 844, 870, 898, 921, 943, 972, 997, 1051, 1085, 1089, 1102, 1116, 1151, 1167, 1177, 1185, 1218, 1221, 1260, 1284, 1308, 1315, 1330, 1357, 1378, 1389, 1396, 1402, 1464, 1476, 1488, 1490, 1504, 1535, 3009, 3011, 3016, 3034, 3038, 3080, 3092, 3095, 3096, 3108, 3112, 3118, 3203
Zero-point energy: 5.433 eV
Entropy at 298.15 K (vibrations below 60 cm^-1 counted as 60): 414.7 J/(mol K)
Rotational constants (GHz): 2.211, 0.435, 0.431

23
Br[C@@H]1CC[C@H]([C@H]2CO2)CC1 C8H13BrO
Br 2.664 -0.482 -2.015
C 2.214 -0.698 -0.109
C 1.062 -1.676 0.041
C -0.259 -1.104 -0.459
C -0.573 0.235 0.205
C -1.857 0.798 -0.328
C -3.139 0.550 0.327
O -2.482 1.815 0.460
C 0.573 1.224 0.001
C 1.896 0.656 0.501
H 3.129 -1.109 0.309
H 1.297 -2.613 -0.463
H 0.976 -1.894 1.111
H -1.064 -1.815 -0.264
H -0.207 -0.967 -1.543
H -0.708 0.075 1.281
H -1.867 1.010 -1.394
H -4.054 0.570 -0.249
H -3.157 -0.047 1.231
H 0.659 1.457 -1.064
H 0.348 2.157 0.519
H 2.713 1.352 0.317
H 1.836 0.505 1.585

## Oc1nnc(CCOCOc2cccc3cccnc23)o1, C14H13N3O4

Harmonic vibrations (cm^-1): 21, 29, 44, 59, 68, 97, 130, 170, 174, 198, 237, 264, 279, 305, 318, 370, 412, 427, 446, 466, 474, 485, 494, 544, 558, 593, 623, 672, 689, 713, 714, 746, 768, 798, 804, 810, 819, 846, 882, 913, 975, 980, 984, 996, 1003, 1007, 1019, 1043, 1050, 1073, 1083, 1104, 1109, 1147, 1154, 1190, 1201, 1218, 1226, 1228, 1268, 1272, 1279, 1325, 1327, 1344, 1353, 1403, 1420, 1435, 1452, 1459, 1477, 1504, 1514, 1515, 1516, 1541, 1618, 1628, 1640, 1663, 1685, 3016, 3039, 3070, 3107, 3111, 3145, 3164, 3180, 3181, 3191, 3206, 3209, 3816
Zero-point energy: 7.149 eV
Entropy at 298.15 K (vibrations below 60 cm^-1 counted as 60): 558.7 J/(mol K)
Rotational constants (GHz): 0.640, 0.173, 0.143

34
Oc1nnc(CCOCOc2cccc3cccnc23)o1 C14H13N3O4
O -5.254 1.963 -2.863
C -4.119 1.311 -2.669
N -3.100 1.206 -3.443
N -2.193 0.399 -2.727
C -2.762 0.105 -1.611
C -2.237 -0.689 -0.480
C -1.962 0.181 0.734
O -1.288 -0.642 1.678
C -0.690 0.094 2.692
O 0.374 0.902 2.232
C 1.512 0.221 1.879
C 2.385 -0.202 2.848
C 3.590 -0.850 2.500
C 3.910 -1.054 1.184
C 3.028 -0.623 0.164
C 3.308 -0.812 -1.210
C 2.405 -0.385 -2.143
C 1.213 0.236 -1.702
N 0.917 0.440 -0.437
C 1.809 0.017 0.500
O -4.014 0.663 -1.501
H -5.194 2.378 -3.730
H -2.935 -1.486 -0.225
H -1.300 -1.133 -0.805
H -1.318 1.010 0.446
H -2.891 0.559 1.172
H -0.331 -0.631 3.422
H -1.392 0.797 3.144
H 2.143 -0.016 3.885
H 4.263 -1.172 3.281
H 4.836 -1.540 0.907
H 4.232 -1.295 -1.500
H 2.580 -0.515 -3.200
H 0.472 0.562 -2.423

## C=C[C@H](NC(C)=O)OC(=O)CC1CCC1, C11H17NO3

Harmonic vibrations (cm^-1): 13, 26, 45, 53, 57, 71, 79, 108, 136, 153, 166, 239, 258, 292, 358, 377, 406, 450, 477, 512, 569, 593, 609, 637, 676, 696, 740, 779, 811, 893, 912, 923, 938, 950, 954, 972, 985, 990, 997, 1019, 1041, 1060, 1070, 1074, 1108, 1130, 1200, 1207, 1223, 1256, 1259, 1265, 1270, 1274, 1296, 1301, 1322, 1338, 1358, 1387, 1391, 1407, 1456, 1478, 1480, 1484, 1492, 1496, 1518, 1541, 1696, 1776, 1791, 3055, 3055, 3057, 3062, 3068, 3071, 3114, 3118, 3121, 3125, 3131, 3135, 3156, 3168, 3188, 3247, 3630
Zero-point energy: 7.369 eV
Entropy at 298.15 K (vibrations below 60 cm^-1 counted as 60): 551.4 J/(mol K)
Rotational constants (GHz): 1.023, 0.289, 0.266

32
C=C[C@H](NC(C)=O)OC(=O)CC1CCC1 C11H17NO3
C 1.217 -1.157 -3.135
C 1.003 -1.210 -1.823
C -0.333 -1.427 -1.180
N -1.417 -1.207 -2.067
C -2.643 -1.787 -1.837
C -3.760 -1.270 -2.706
O -2.804 -2.647 -0.998
O -0.477 -0.490 -0.078
C 0.121 -0.856 1.075
O 0.768 -1.865 1.195
C -0.078 0.185 2.140
C 0.741 1.426 1.824
C 0.922 2.495 2.924
C 2.369 2.693 2.422
C 2.280 1.298 1.765
H 0.416 -1.281 -3.850
H 2.214 -1.011 -3.524
H 1.825 -1.120 -1.125
H -0.420 -2.429 -0.769
H -1.381 -0.387 -2.649
H -4.249 -0.445 -2.188
H -3.405 -0.913 -3.670
H -4.487 -2.063 -2.849
H -1.137 0.437 2.206
H 0.247 -0.249 3.084
H 0.373 1.891 0.908
H 0.910 2.033 3.912
H 0.250 3.350 2.921
H 2.420 3.479 1.671
H 3.146 2.858 3.163
H 2.746 1.153 0.793
H 2.624 0.516 2.444

## NC(=O)[C@]12CNCCC[C@H]1OCN2, C8H15N3O2

Harmonic vibrations (cm^-1): 60, 72, 132, 143, 171, 246, 259, 291, 309, 343, 355, 399, 430, 447, 529, 558, 620, 658, 712, 735, 746, 809, 818, 830, 876, 883, 922, 930, 949, 987, 1030, 1056, 1070, 1086, 1129, 1132, 1154, 1163, 1177, 1193, 1216, 1248, 1258, 1276, 1298, 1317, 1346, 1362, 1377, 1391, 1394, 1415, 1418, 1428, 1474, 1481, 1485, 1501, 1510, 1524, 1554, 1612, 1752, 2985, 2992, 3013, 3034, 3048, 3058, 3060, 3087, 3092, 3094, 3101, 3453, 3504, 3540, 3690
Zero-point energy: 6.683 eV
Entropy at 298.15 K (vibrations below 60 cm^-1 counted as 60): 440.3 J/(mol K)
Rotational constants (GHz): 1.079, 0.849, 0.626

28
NC(=O)[C@]12CNCCC[C@H]1OCN2 C8H15N3O2
N -1.130 0.289 2.400
C -1.397 1.103 1.360
O -1.980 2.169 1.468
C -0.839 0.640 0.011
C -1.050 -0.856 -0.268
N -0.306 -1.739 0.631
C 0.979 -2.212 0.108
C 1.825 -1.085 -0.472
C 1.761 0.221 0.315
C 0.623 1.138 -0.109
O 0.772 1.435 -1.492
C -0.527 1.590 -2.074
N -1.516 1.389 -1.040
H -1.465 0.554 3.308
H -0.684 -0.602 2.217
H -2.117 -1.046 -0.154
H -0.808 -1.044 -1.319
H -0.878 -2.543 0.849
H 1.508 -2.681 0.939
H 0.841 -2.977 -0.666
H 1.529 -0.876 -1.500
H 2.855 -1.439 -0.520
H 1.685 0.034 1.388
H 2.681 0.783 0.155
H 0.692 2.068 0.467
H -0.630 2.582 -2.512
H -0.617 0.838 -2.860
H -1.808 2.270 -0.631

## NC(=O)[C@]12CNCCC[C@@H]1OCN2, C8H15N3O2

Harmonic vibrations (cm^-1): 60, 104, 117, 143, 172, 196, 258, 282, 342, 355, 366, 384, 427, 454, 511, 529, 546, 648, 677, 704, 746, 760, 786, 802, 844, 878, 918, 937, 980, 1012, 1045, 1050, 1089, 1097, 1110, 1113, 1130, 1152, 1182, 1194, 1218, 1256, 1270, 1274, 1294, 1335, 1346, 1361, 1375, 1392, 1395, 1398, 1418, 1426, 1474, 1480, 1487, 1502, 1508, 1539, 1548, 1588, 1746, 2953, 3006, 3029, 3036, 3042, 3058, 3071, 3074, 3087, 3095, 3120, 3522, 3525, 3582, 3729
Zero-point energy: 6.674 eV
Entropy at 298.15 K (vibrations below 60 cm^-1 counted as 60): 440.8 J/(mol K)
Rotational constants (GHz): 1.169, 0.787, 0.683

28
NC(=O)[C@]12CNCCC[C@@H]1OCN2 C8H15N3O2
N 0.901 0.234 2.742
C 0.512 -0.384 1.607
O 0.641 -1.585 1.423
C -0.155 0.522 0.573
C -1.630 0.109 0.428
N -1.891 -1.206 -0.104
C -1.410 -1.462 -1.461
C 0.070 -1.837 -1.604
C 1.117 -0.731 -1.370
C 0.567 0.546 -0.779
O 1.640 1.453 -0.554
C 1.196 2.419 0.388
N -0.053 1.931 0.980
H 0.641 1.195 2.881
H 1.246 -0.332 3.495
H -2.105 0.843 -0.232
H -2.114 0.192 1.403
H -1.502 -1.902 0.520
H -1.664 -0.595 -2.076
H -1.994 -2.295 -1.854
H 0.205 -2.245 -2.608
H 0.261 -2.652 -0.907
H 1.586 -0.452 -2.314
H 1.906 -1.097 -0.717
H -0.143 1.000 -1.487
H 1.979 2.513 1.139
H 1.027 3.387 -0.087
H -0.832 2.432 0.572